Enthalpies of isomers, calculated (gas phase, 298.15 K, ±0.5 kcal/mol)

C8H7NO3:

| isomer | relative enthalpy (kcal/mol) |
| --- | --- |
| CC(=O)NC1=CC(=O)C=CC1=O | 29.4 |
| O=C(O)CC(=O)c1ccncc1 | 20.6 |
| NC(=O)c1ccccc1C(=O)O | 0.0 |

C6H9NO5:

| isomer | relative enthalpy (kcal/mol) |
| --- | --- |
| COCC(=O)CCC(=O)[N+](=O)[O-] | 114.0 |
| CC(=O)CC[C@H](C(=O)O)[N+](=O)[O-] | 80.1 |
| COC(=O)C[C@H](CC(=O)O)N=O | 66.7 |
| CC(=O)COC(=O)[C@H](N)C(=O)O | 18.8 |
| CC(=O)NCOC(=O)CC(=O)O | 1.2 |
| CC(=O)N[C@H](OC(C)=O)C(=O)O | 0.0 |

C10H9N5O:

| isomer | relative enthalpy (kcal/mol) |
| --- | --- |
| C#Cc1ccc2ncc(NO)nc2c1NN | 95.5 |
| C=Cn1nnc(C(=O)Nc2ccccc2)n1 | 37.3 |
| c1ncc(Oc2ncc3c(n2)CCC3)nn1 | 37.0 |
| O=C(Nc1cccnc1)Nc1ccnnc1 | 20.4 |
| O=C(Nc1ccncc1)Nc1cncnc1 | 0.0 |